Computed isomers (gas phase, 298.15 K):

C13H21N3 (±0.7 kcal/mol):

isomer	enthalpy above the lowest of these (kcal/mol)
c1cnn(CC[C@H]2C[C@@H]3CCCC[C@H]3N2)c1	0.0
Cc1cnncc1NCC1CCCCCC1	14.0
CN(c1cccnc1)[C@@H]1C[C@](C)(N(C)C)C1	29.3
Cn1cccc1/N=N/C1CCCCCCC1	29.8

C14H17N (±0.2 kcal/mol):

isomer	enthalpy above the lowest of these (kcal/mol)
C=CC(C=C)N/C=C\Cc1ccccc1	0.0
C=CC(C=C)N/C=C/Cc1ccccc1	0.7